**Proton affinities, computed (isolated molecules, 298.15 K, from a machine-learned potential, ±1.9 kJ/mol)**

**CC(C)(N)CCN**

ion formed	atom	proton affinity (kJ/mol)
CC(C)([NH3+])CCN	N	993
CC(C)(N)CC[NH3+]	N	986

**CCC(=O)C[N+](=O)[O-]**

ion formed	atom	proton affinity (kJ/mol)
CCC(=[OH+])C[N+](=O)[O-]	O	796

**C=CC(=O)CC(F)F**

ion formed	atom	proton affinity (kJ/mol)
C=CC(=[OH+])CC(F)F	O	819

**CN1CCC([N+](=O)[O-])C1**

ion formed	atom	proton affinity (kJ/mol)
C[NH+]1CCC([N+](=O)[O-])C1	N	937

**NC(=O)C1C2CCCC21**

ion formed	atom	proton affinity (kJ/mol)
NC(=[OH+])C1C2CCCC21	O	898